**Reaction enthalpies from bond strengths (computed, gas phase, 298.15 K, bond dissociation enthalpies in kJ/mol, machine-learned potential, ±1.8 kJ/mol)**

O=CBCO + hydrogen peroxide (OO) -> OBCO + formic acid (O=CO); broken B-C in O=CBCO 362, O-O in hydrogen peroxide (OO) 210; formed B-O in OBCO 644, C-O in formic acid (O=CO) 457; ΔH 572 - 1101 = -529 kJ/mol